## Conformers, calculated (gas phase, atoms numbered as in the SMILES, hydrogens last, ±0.1 kcal/mol)

### CC(=O)C/N=C\C(C)C

| conformer | shape | relative energy (kcal/mol) |
| --- | --- | --- |
| 1 | C1-C2-C4-N5 -157°; C2-C4-N5-C6 -77°; N5-C6-C7-C8 125° | 0.00 |
| 2 | C1-C2-C4-N5 -26°; C2-C4-N5-C6 -166°; N5-C6-C7-C8 104° | 0.50 |
| 3 | C1-C2-C4-N5 69°; C2-C4-N5-C6 85°; N5-C6-C7-C8 122° | 0.51 |

### CCCC(=O)/C=C/CO

| conformer | shape | relative energy (kcal/mol) |
| --- | --- | --- |
| 1 | C1-C2-C3-C4 179°; C2-C3-C4-O5 0°; C3-C4-C6-C7 175°; C6-C7-C8-O9 -5°; C7-C8-O9-H21 -66° | 0.00 |
| 2 | C1-C2-C3-C4 71°; C2-C3-C4-O5 9°; C3-C4-C6-C7 178°; C6-C7-C8-O9 -4°; C7-C8-O9-H21 -65° | 0.00 |
| 3 | C1-C2-C3-C4 72°; C2-C3-C4-O5 9°; C3-C4-C6-C7 -179°; C6-C7-C8-O9 0°; C7-C8-O9-H21 179° | 0.06 |
| 4 | C1-C2-C3-C4 180°; C2-C3-C4-O5 2°; C3-C4-C6-C7 -1°; C6-C7-C8-O9 3°; C7-C8-O9-H21 65° | 0.26 |
| 5 | C1-C2-C3-C4 -180°; C2-C3-C4-O5 0°; C3-C4-C6-C7 1°; C6-C7-C8-O9 -122°; C7-C8-O9-H21 61° | 0.26 |

### N[C@H]1CCC[C@]1(CCCn1cnnc1NO)NCc1cccnn1

| conformer | shape | relative energy (kcal/mol) |
| --- | --- | --- |
| 1 | H25-N1-C2-C3 56°; C5-C6-C7-C8 164°; C6-C7-C8-C9 65°; C7-C8-C9-N10 52°; C8-C9-N10-C11 -133° | 0.00 |
| 2 | H25-N1-C2-C3 -59°; C5-C6-C7-C8 -89°; C6-C7-C8-C9 64°; C7-C8-C9-N10 -177°; C8-C9-N10-C11 -91°; hydrogen bond O16-H···N24 1.89 Å | 0.00 |
| 3 | H25-N1-C2-C3 -48°; C5-C6-C7-C8 -71°; C6-C7-C8-C9 51°; C7-C8-C9-N10 58°; C8-C9-N10-C11 33°; hydrogen bond O16-H···N23 2.04 Å | 1.99 |
| 4 | H25-N1-C2-C3 62°; C5-C6-C7-C8 -167°; C6-C7-C8-C9 -56°; C7-C8-C9-N10 -164°; C8-C9-N10-C11 97° | 2.79 |
| 5 | H25-N1-C2-C3 69°; C5-C6-C7-C8 175°; C6-C7-C8-C9 168°; C7-C8-C9-N10 -62°; C8-C9-N10-C11 97° | 3.30 |

### CCO[C@]12CCCC[C@H]1[C@@H]1O[C@H](OC)[C@]1(OC(F)(F)F)C2

| conformer | shape | relative energy (kcal/mol) |
| --- | --- | --- |
| 1 | C1-C2-O3-C4 178°; C2-O3-C4-C5 -62°; O11-C12-O13-C14 70°; C12-C15-O16-C17 81°; C15-O16-C17-F18 -50°; O3 on C4 equatorial; C21 on C4 axial; C10 on C9 equatorial | 0.00 |
| 2 | C1-C2-O3-C4 177°; C2-O3-C4-C5 -71°; O11-C12-O13-C14 68°; C12-C15-O16-C17 -79°; C15-O16-C17-F18 -75° | 2.56 |
| 3 | C1-C2-O3-C4 -173°; C2-O3-C4-C5 -62°; O11-C12-O13-C14 74°; C12-C15-O16-C17 -62°; C15-O16-C17-F18 -59° | 2.84 |
| 4 | C1-C2-O3-C4 -66°; C2-O3-C4-C5 -41°; O11-C12-O13-C14 65°; C12-C15-O16-C17 -75°; C15-O16-C17-F18 52°; O3 on C4 equatorial; C21 on C4 axial; C10 on C9 equatorial | 2.92 |
| 5 | C1-C2-O3-C4 -168°; C2-O3-C4-C5 83°; O11-C12-O13-C14 166°; C12-C15-O16-C17 28°; C15-O16-C17-F18 167°; O3 on C4 equatorial; C21 on C4 axial; C10 on C9 equatorial | 3.04 |

### CCO[C@]12CCCC[C@@H]1[C@H]1O[C@@H](OC)[C@]1(OC(F)(F)F)C2

| conformer | shape | relative energy (kcal/mol) |
| --- | --- | --- |
| 1 | C1-C2-O3-C4 -165°; C2-O3-C4-C5 -58°; O11-C12-O13-C14 -69°; C12-C15-O16-C17 -97°; C15-O16-C17-F18 21°; O3 on C4 axial; C21 on C4 equatorial; C10 on C9 equatorial | 0.00 |
| 2 | C1-C2-O3-C4 -168°; C2-O3-C4-C5 -58°; O11-C12-O13-C14 18°; C12-C15-O16-C17 -101°; C15-O16-C17-F18 147°; O3 on C4 axial; C21 on C4 equatorial; C10 on C9 equatorial | 1.67 |
| 3 | C1-C2-O3-C4 -67°; C2-O3-C4-C5 -47°; O11-C12-O13-C14 -68°; C12-C15-O16-C17 -97°; C15-O16-C17-F18 -98°; O3 on C4 axial; C21 on C4 equatorial; C10 on C9 equatorial | 3.14 |
| 4 | C1-C2-O3-C4 174°; C2-O3-C4-C5 175°; O11-C12-O13-C14 -68°; C12-C15-O16-C17 -96°; C15-O16-C17-F18 21°; O3 on C4 axial; C21 on C4 equatorial; C10 on C9 equatorial | 4.33 |
| 5 | C1-C2-O3-C4 -162°; C2-O3-C4-C5 -58°; O11-C12-O13-C14 -68°; C12-C15-O16-C17 -96°; C15-O16-C17-F18 20° | 4.44 |

### O=C(O)CC(=O)/C=C\c1cccs1

| conformer | shape | relative energy (kcal/mol) |
| --- | --- | --- |
| 1 | O1-C2-O3-H14 -178°; O1-C2-C4-C5 174°; C2-C4-C5-O6 6°; C4-C5-C7-C8 180°; C7-C8-C9-C10 1°; hydrogen bond O3-H···O6 1.71 Å | 0.00 |
| 2 | O1-C2-O3-H14 175°; O1-C2-C4-C5 -145°; C2-C4-C5-O6 -47°; C4-C5-C7-C8 -47°; C7-C8-C9-C10 -34°; hydrogen bond O3-H···O6 1.80 Å | 0.67 |
| 3 | O1-C2-O3-H14 175°; O1-C2-C4-C5 -149°; C2-C4-C5-O6 -42°; C4-C5-C7-C8 -48°; C7-C8-C9-C10 144°; hydrogen bond O3-H···O6 1.79 Å | 1.38 |
| 4 | O1-C2-O3-H14 -173°; O1-C2-C4-C5 146°; C2-C4-C5-O6 41°; C4-C5-C7-C8 -33°; C7-C8-C9-C10 -44°; hydrogen bond O3-H···O6 1.78 Å | 2.25 |
| 5 | O1-C2-O3-H14 -1°; O1-C2-C4-C5 3°; C2-C4-C5-O6 103°; C4-C5-C7-C8 -61°; C7-C8-C9-C10 -34° | 2.47 |